Electron affinities of radicals (calculated, gas phase, 298.15 K, from a machine-learned potential, ±1.9 kJ/mol):

radical,anion,electron affinity (kJ/mol)
[O]N=Cc1ncccn1,[O-]N=Cc1ncccn1,195
[O]N=Cc1ncno1,[O-]N=Cc1ncno1,249
[O]N=Cc1ncns1,[O-]N=Cc1ncns1,277
[O]N=Cc1ncon1,[O-]N=Cc1ncon1,213
[O]N=Cc1nnc[nH]1,[O-]N=Cc1nnc[nH]1,228
ON=CC1=NN=C[N]1,ON=Cc1nnc[n-]1,382
[O]N=Cc1nnco1,[O-]N=Cc1nnco1,239